## Effects of one substituent, computed (gas phase, 298.15 K, from a machine-learned potential, ±0.6 kcal/mol)

### Bond dissociation enthalpy

{"substituent": "dimethylamino", "molecule": "CN(C)c1cccc(NC(=O)C[N+](=O)[O-])c1", "product": "CN(C)c1cccc(NC(=O)[CH][N+](=O)[O-])c1 + [H]", "bond_dissociation_enthalpy_kcal_per_mol": 95.0}
{"substituent": "cyclopropyl", "molecule": "O=C(C[N+](=O)[O-])Nc1cccc(C2CC2)c1", "product": "O=C([CH][N+](=O)[O-])Nc1cccc(C2CC2)c1 + [H]", "bond_dissociation_enthalpy_kcal_per_mol": 95.1}
{"substituent": "isopropyl", "molecule": "CC(C)c1cccc(NC(=O)C[N+](=O)[O-])c1", "product": "CC(C)c1cccc(NC(=O)[CH][N+](=O)[O-])c1 + [H]", "bond_dissociation_enthalpy_kcal_per_mol": 95.1}
{"substituent": "ethyl", "molecule": "CCc1cccc(NC(=O)C[N+](=O)[O-])c1", "product": "CCc1cccc(NC(=O)[CH][N+](=O)[O-])c1 + [H]", "bond_dissociation_enthalpy_kcal_per_mol": 95.2}
{"substituent": "amino", "molecule": "Nc1cccc(NC(=O)C[N+](=O)[O-])c1", "product": "Nc1cccc(NC(=O)[CH][N+](=O)[O-])c1 + [H]", "bond_dissociation_enthalpy_kcal_per_mol": 95.2}
{"substituent": "methylthio", "molecule": "CSc1cccc(NC(=O)C[N+](=O)[O-])c1", "product": "CSc1cccc(NC(=O)[CH][N+](=O)[O-])c1 + [H]", "bond_dissociation_enthalpy_kcal_per_mol": 95.2}
{"substituent": "vinyl", "molecule": "C=Cc1cccc(NC(=O)C[N+](=O)[O-])c1", "product": "C=Cc1cccc(NC(=O)[CH][N+](=O)[O-])c1 + [H]", "bond_dissociation_enthalpy_kcal_per_mol": 95.2}
{"substituent": "H", "molecule": "O=C(C[N+](=O)[O-])Nc1ccccc1", "product": "O=C([CH][N+](=O)[O-])Nc1ccccc1 + [H]", "bond_dissociation_enthalpy_kcal_per_mol": 95.3}
{"substituent": "tert-butyl", "molecule": "CC(C)(C)c1cccc(NC(=O)C[N+](=O)[O-])c1", "product": "CC(C)(C)c1cccc(NC(=O)[CH][N+](=O)[O-])c1 + [H]", "bond_dissociation_enthalpy_kcal_per_mol": 95.3}
{"substituent": "hydroxymethyl", "molecule": "O=C(C[N+](=O)[O-])Nc1cccc(CO)c1", "product": "O=C([CH][N+](=O)[O-])Nc1cccc(CO)c1 + [H]", "bond_dissociation_enthalpy_kcal_per_mol": 95.3}
{"substituent": "mercapto", "molecule": "O=C(C[N+](=O)[O-])Nc1cccc(S)c1", "product": "O=C([CH][N+](=O)[O-])Nc1cccc(S)c1 + [H]", "bond_dissociation_enthalpy_kcal_per_mol": 95.3}
{"substituent": "acetyl", "molecule": "CC(=O)c1cccc(NC(=O)C[N+](=O)[O-])c1", "product": "CC(=O)c1cccc(NC(=O)[CH][N+](=O)[O-])c1 + [H]", "bond_dissociation_enthalpy_kcal_per_mol": 95.3}
{"substituent": "acetoxy", "molecule": "CC(=O)Oc1cccc(NC(=O)C[N+](=O)[O-])c1", "product": "CC(=O)Oc1cccc(NC(=O)[CH][N+](=O)[O-])c1 + [H]", "bond_dissociation_enthalpy_kcal_per_mol": 95.3}
{"substituent": "ethynyl", "molecule": "C#Cc1cccc(NC(=O)C[N+](=O)[O-])c1", "product": "C#Cc1cccc(NC(=O)[CH][N+](=O)[O-])c1 + [H]", "bond_dissociation_enthalpy_kcal_per_mol": 95.3}
{"substituent": "methoxycarbonyl", "molecule": "COC(=O)c1cccc(NC(=O)C[N+](=O)[O-])c1", "product": "COC(=O)c1cccc(NC(=O)[CH][N+](=O)[O-])c1 + [H]", "bond_dissociation_enthalpy_kcal_per_mol": 95.4}
{"substituent": "aminomethyl", "molecule": "NCc1cccc(NC(=O)C[N+](=O)[O-])c1", "product": "NCc1cccc(NC(=O)[CH][N+](=O)[O-])c1 + [H]", "bond_dissociation_enthalpy_kcal_per_mol": 95.4}
{"substituent": "bromo", "molecule": "O=C(C[N+](=O)[O-])Nc1cccc(Br)c1", "product": "O=C([CH][N+](=O)[O-])Nc1cccc(Br)c1 + [H]", "bond_dissociation_enthalpy_kcal_per_mol": 95.4}
{"substituent": "formyl", "molecule": "O=Cc1cccc(NC(=O)C[N+](=O)[O-])c1", "product": "O=Cc1cccc(NC(=O)[CH][N+](=O)[O-])c1 + [H]", "bond_dissociation_enthalpy_kcal_per_mol": 95.5}
{"substituent": "cyano", "molecule": "N#Cc1cccc(NC(=O)C[N+](=O)[O-])c1", "product": "N#Cc1cccc(NC(=O)[CH][N+](=O)[O-])c1 + [H]", "bond_dissociation_enthalpy_kcal_per_mol": 95.5}
{"substituent": "nitro", "molecule": "O=C(C[N+](=O)[O-])Nc1cccc([N+](=O)[O-])c1", "product": "O=C([CH][N+](=O)[O-])Nc1cccc([N+](=O)[O-])c1 + [H]", "bond_dissociation_enthalpy_kcal_per_mol": 95.6}

### Deprotonation enthalpy

{"substituent": "carboxy", "molecule": "CN(C)C(NC(=O)c1ccccc1)C(=O)O", "product": "CN(C)C([N-]C(=O)c1ccccc1)C(=O)O", "deprotonation_enthalpy_kcal_per_mol": 334.2}
{"substituent": "methylsulfonyl", "molecule": "CN(C)C(NC(=O)c1ccccc1)S(C)(=O)=O", "product": "CN(C)C([N-]C(=O)c1ccccc1)S(C)(=O)=O", "deprotonation_enthalpy_kcal_per_mol": 334.9}
{"substituent": "nitro", "molecule": "CN(C)C(NC(=O)c1ccccc1)[N+](=O)[O-]", "product": "CN(C)C([N-]C(=O)c1ccccc1)[N+](=O)[O-]", "deprotonation_enthalpy_kcal_per_mol": 335.0}
{"substituent": "trifluoromethyl", "molecule": "CN(C)C(NC(=O)c1ccccc1)C(F)(F)F", "product": "CN(C)C([N-]C(=O)c1ccccc1)C(F)(F)F", "deprotonation_enthalpy_kcal_per_mol": 340.3}
{"substituent": "acetamido", "molecule": "CC(=O)NC(NC(=O)c1ccccc1)N(C)C", "product": "CC(=O)NC([N-]C(=O)c1ccccc1)N(C)C", "deprotonation_enthalpy_kcal_per_mol": 340.4}
{"substituent": "mercapto", "molecule": "CN(C)C(S)NC(=O)c1ccccc1", "product": "CN(C)C(S)[N-]C(=O)c1ccccc1", "deprotonation_enthalpy_kcal_per_mol": 340.5}
{"substituent": "acetoxy", "molecule": "CC(=O)OC(NC(=O)c1ccccc1)N(C)C", "product": "CC(=O)OC([N-]C(=O)c1ccccc1)N(C)C", "deprotonation_enthalpy_kcal_per_mol": 341.1}
{"substituent": "hydroxymethyl", "molecule": "CN(C)C(CO)NC(=O)c1ccccc1", "product": "CN(C)C(CO)[N-]C(=O)c1ccccc1", "deprotonation_enthalpy_kcal_per_mol": 342.2}
{"substituent": "fluoro", "molecule": "CN(C)C(F)NC(=O)c1ccccc1", "product": "CN(C)C(F)[N-]C(=O)c1ccccc1", "deprotonation_enthalpy_kcal_per_mol": 342.5}
{"substituent": "carbamoyl", "molecule": "CN(C)C(NC(=O)c1ccccc1)C(N)=O", "product": "CN(C)C([N-]C(=O)c1ccccc1)C(N)=O", "deprotonation_enthalpy_kcal_per_mol": 342.8}
{"substituent": "hydroxy", "molecule": "CN(C)C(O)NC(=O)c1ccccc1", "product": "CN(C)C(O)[N-]C(=O)c1ccccc1", "deprotonation_enthalpy_kcal_per_mol": 343.8}
{"substituent": "methylthio", "molecule": "CSC(NC(=O)c1ccccc1)N(C)C", "product": "CSC([N-]C(=O)c1ccccc1)N(C)C", "deprotonation_enthalpy_kcal_per_mol": 344.6}
{"substituent": "formyl", "molecule": "CN(C)C(C=O)NC(=O)c1ccccc1", "product": "CN(C)C(C=O)[N-]C(=O)c1ccccc1", "deprotonation_enthalpy_kcal_per_mol": 344.6}
{"substituent": "methoxycarbonyl", "molecule": "COC(=O)C(NC(=O)c1ccccc1)N(C)C", "product": "COC(=O)C([N-]C(=O)c1ccccc1)N(C)C", "deprotonation_enthalpy_kcal_per_mol": 346.9}
{"substituent": "aminomethyl", "molecule": "CN(C)C(CN)NC(=O)c1ccccc1", "product": "CN(C)C(CN)[N-]C(=O)c1ccccc1", "deprotonation_enthalpy_kcal_per_mol": 346.9}
{"substituent": "acetyl", "molecule": "CC(=O)C(NC(=O)c1ccccc1)N(C)C", "product": "CC(=O)C([N-]C(=O)c1ccccc1)N(C)C", "deprotonation_enthalpy_kcal_per_mol": 347.3}
{"substituent": "cyclopropyl", "molecule": "CN(C)C(NC(=O)c1ccccc1)C1CC1", "product": "CN(C)C([N-]C(=O)c1ccccc1)C1CC1", "deprotonation_enthalpy_kcal_per_mol": 347.4}
{"substituent": "amino", "molecule": "CN(C)C(N)NC(=O)c1ccccc1", "product": "CN(C)C(N)[N-]C(=O)c1ccccc1", "deprotonation_enthalpy_kcal_per_mol": 348.2}
{"substituent": "methyl", "molecule": "CC(NC(=O)c1ccccc1)N(C)C", "product": "CC([N-]C(=O)c1ccccc1)N(C)C", "deprotonation_enthalpy_kcal_per_mol": 349.5}
{"substituent": "H", "molecule": "CN(C)CNC(=O)c1ccccc1", "product": "CN(C)C[N-]C(=O)c1ccccc1", "deprotonation_enthalpy_kcal_per_mol": 350.6}

### Proton affinity

{"substituent": "trifluoromethyl", "molecule": "CS(=O)(=O)C(N)CC(F)(F)F", "product": "CS(=O)(=O)C([NH3+])CC(F)(F)F", "proton_affinity_kcal_per_mol": 204.2}
{"substituent": "H", "molecule": "CC(N)S(C)(=O)=O", "product": "CC([NH3+])S(C)(=O)=O", "proton_affinity_kcal_per_mol": 208.5}
{"substituent": "4-(trifluoromethyl)phenyl", "molecule": "CS(=O)(=O)C(N)Cc1ccc(C(F)(F)F)cc1", "product": "CS(=O)(=O)C([NH3+])Cc1ccc(C(F)(F)F)cc1", "proton_affinity_kcal_per_mol": 209.2}
{"substituent": "formyl", "molecule": "CS(=O)(=O)C(N)CC=O", "product": "CS(=O)(=O)C([NH3+])CC=O", "proton_affinity_kcal_per_mol": 211.2}
{"substituent": "methylthio", "molecule": "CSCC(N)S(C)(=O)=O", "product": "CSCC([NH3+])S(C)(=O)=O", "proton_affinity_kcal_per_mol": 212.5}
{"substituent": "methoxymethyl", "molecule": "COCCC(N)S(C)(=O)=O", "product": "COCCC([NH3+])S(C)(=O)=O", "proton_affinity_kcal_per_mol": 220.1}